Conformers, computed (gas phase, atoms numbered as in the SMILES, hydrogens last, ±0.1 kcal/mol)

CO/C(CCC(=O)O)=N/Cc1cccs1

{"conformer": "1", "shape": "C1-O2-C3-C4 177°; O2-C3-C4-C5 -61°; C3-C4-C5-C6 -74°; C4-C5-C6-O7 -98°; C5-C6-O8-H23 -170°", "relative_energy_kcal_per_mol": 0.00}
{"conformer": "2", "shape": "C1-O2-C3-C4 174°; O2-C3-C4-C5 -75°; C3-C4-C5-C6 66°; C4-C5-C6-O7 -121°; C5-C6-O8-H23 -179°", "relative_energy_kcal_per_mol": 1.09}
{"conformer": "3", "shape": "C1-O2-C3-C4 -179°; O2-C3-C4-C5 85°; C3-C4-C5-C6 180°; C4-C5-C6-O7 -4°; C5-C6-O8-H23 179°", "relative_energy_kcal_per_mol": 1.10}
{"conformer": "4", "shape": "C1-O2-C3-C4 177°; O2-C3-C4-C5 -77°; C3-C4-C5-C6 177°; C4-C5-C6-O7 -3°; C5-C6-O8-H23 179°", "relative_energy_kcal_per_mol": 1.37}
{"conformer": "5", "shape": "C1-O2-C3-C4 -177°; O2-C3-C4-C5 8°; C3-C4-C5-C6 65°; C4-C5-C6-O7 20°; C5-C6-O8-H23 -178°", "relative_energy_kcal_per_mol": 1.40}

COC(=O)c1nccc([C@H](O)[C@@]2(C(=O)O)C[C@H]2C(=O)NO)n1

{"conformer": "1", "shape": "C1-O2-C3-O4 1°; O2-C3-C5-N6 1°; C8-C9-C10-O11 -24°; C9-C10-O11-H29 -68°; C9-C10-C12-C13 66°; hydrogen bond O11-H···O14 2.09 Å; hydrogen bond N20-H···O4 1.97 Å; hydrogen bond O21-H···O19 1.94 Å", "relative_energy_kcal_per_mol": 0.00}
{"conformer": "2", "shape": "C1-O2-C3-O4 1°; O2-C3-C5-N6 8°; C8-C9-C10-O11 -24°; C9-C10-O11-H29 -69°; C9-C10-C12-C13 64°; hydrogen bond N20-H···O4 1.99 Å; hydrogen bond O21-H···O19 1.94 Å", "relative_energy_kcal_per_mol": 1.74}
{"conformer": "3", "shape": "C1-O2-C3-O4 -2°; O2-C3-C5-N6 -175°; C8-C9-C10-O11 -23°; C9-C10-O11-H29 -69°; C9-C10-C12-C13 62°; hydrogen bond O21-H···O19 1.96 Å", "relative_energy_kcal_per_mol": 3.75}
{"conformer": "4", "shape": "C1-O2-C3-O4 -1°; O2-C3-C5-N6 -178°; C8-C9-C10-O11 -29°; C9-C10-O11-H29 -68°; C9-C10-C12-C13 59°; hydrogen bond O11-H···O14 2.14 Å", "relative_energy_kcal_per_mol": 3.99}
{"conformer": "5", "shape": "C1-O2-C3-O4 -2°; O2-C3-C5-N6 -25°; C8-C9-C10-O11 -7°; C9-C10-O11-H29 166°; C9-C10-C12-C13 173°; hydrogen bond N20-H···O4 2.11 Å; hydrogen bond O21-H···O19 1.93 Å", "relative_energy_kcal_per_mol": 9.66}

COC(=O)c1nccc([C@H](O)[C@@]2(C(=O)O)C[C@@H]2C(=O)NO)n1

{"conformer": "1", "shape": "C1-O2-C3-O4 1°; O2-C3-C5-N6 171°; C8-C9-C10-O11 -1°; C9-C10-O11-H29 -74°; C9-C10-C12-C13 69°; hydrogen bond O11-H···O14 1.94 Å; hydrogen bond O15-H···O19 1.69 Å; hydrogen bond O21-H···O19 2.00 Å", "relative_energy_kcal_per_mol": 0.00}
{"conformer": "2", "shape": "C1-O2-C3-O4 -1°; O2-C3-C5-N6 -13°; C8-C9-C10-O11 5°; C9-C10-O11-H29 -172°; C9-C10-C12-C13 60°; hydrogen bond O21-H···O4 1.80 Å", "relative_energy_kcal_per_mol": 4.37}

O=Cc1cccc([N+](=O)[O-])n1

{"conformer": "1", "shape": "O1-C2-C3-C4 0°; C6-C7-N8-O9 179°", "relative_energy_kcal_per_mol": 0.00}
{"conformer": "2", "shape": "O1-C2-C3-C4 180°; C6-C7-N8-O9 1°", "relative_energy_kcal_per_mol": 4.76}

C=C(C)CC(=O)C(=O)C[C@H]1CO1

{"conformer": "1", "shape": "C1-C2-C4-C5 98°; C2-C4-C5-O6 97°; C4-C5-C7-O8 -29°; C5-C7-C9-C10 -75°; C7-C9-C10-C11 92°", "relative_energy_kcal_per_mol": 0.00}
{"conformer": "2", "shape": "C1-C2-C4-C5 -102°; C2-C4-C5-O6 -104°; C4-C5-C7-O8 33°; C5-C7-C9-C10 87°; C7-C9-C10-C11 -139°", "relative_energy_kcal_per_mol": 0.01}
{"conformer": "3", "shape": "C1-C2-C4-C5 109°; C2-C4-C5-O6 -4°; C4-C5-C7-O8 -28°; C5-C7-C9-C10 -84°; C7-C9-C10-C11 -45°", "relative_energy_kcal_per_mol": 0.09}
{"conformer": "4", "shape": "C1-C2-C4-C5 -97°; C2-C4-C5-O6 -91°; C4-C5-C7-O8 16°; C5-C7-C9-C10 -179°; C7-C9-C10-C11 96°", "relative_energy_kcal_per_mol": 0.21}
{"conformer": "5", "shape": "C1-C2-C4-C5 111°; C2-C4-C5-O6 -2°; C4-C5-C7-O8 -5°; C5-C7-C9-C10 -179°; C7-C9-C10-C11 93°", "relative_energy_kcal_per_mol": 0.81}

CSc1cc(C(C)(C)C)on1

{"conformer": "1", "shape": "C1-S2-C3-C4 -180°; C4-C5-C6-C7 1°", "relative_energy_kcal_per_mol": 0.00}
{"conformer": "2", "shape": "C1-S2-C3-C4 5°; C4-C5-C6-C7 120°", "relative_energy_kcal_per_mol": 2.62}